Molecules relaxed and distorted: computed positions (Å); atoms in the order of the SMILES, hydrogens last

C=C/C=C(\OC)C(=O)C(C)C

0.401 eV higher:
atom x y z
C1 0.932 0.038 -4.198
C2 0.428 0.405 -2.996
C3 0.635 -0.310 -1.820
C4 0.072 -0.037 -0.624
O5 -0.770 1.047 -0.478
C6 -2.102 0.711 -0.670
C7 0.425 -0.809 0.609
O8 1.044 -1.821 0.558
C9 -0.016 -0.197 1.931
C10 0.840 1.033 2.250
C11 0.052 -1.277 2.983
H12 0.737 0.631 -5.130
H13 1.592 -0.814 -4.307
H14 -0.276 1.231 -2.951
H15 1.364 -1.155 -1.817
H16 -2.734 1.587 -0.567
H17 -2.255 0.320 -1.714
H18 -2.424 -0.088 0.033
H19 -1.044 0.145 1.805
H20 0.505 1.413 3.209
H21 0.775 1.735 1.469
H22 1.865 0.713 2.378
H23 -0.285 -0.860 4.013
H24 -0.564 -2.122 2.804
H25 1.045 -1.615 3.182

Relaxed:
atom x y z
C1 0.951 0.052 -4.200
C2 0.410 0.406 -3.028
C3 0.658 -0.319 -1.801
C4 0.092 -0.018 -0.619
O5 -0.770 1.046 -0.483
C6 -2.128 0.679 -0.702
C7 0.428 -0.791 0.619
O8 1.081 -1.813 0.546
C9 -0.025 -0.213 1.944
C10 0.847 1.008 2.258
C11 0.054 -1.253 3.047
H12 0.752 0.611 -5.103
H13 1.604 -0.808 -4.277
H14 -0.236 1.273 -2.967
H15 1.342 -1.158 -1.813
H16 -2.724 1.574 -0.550
H17 -2.266 0.307 -1.719
H18 -2.444 -0.094 0.003
H19 -1.054 0.134 1.827
H20 0.530 1.459 3.197
H21 0.778 1.760 1.475
H22 1.890 0.705 2.363
H23 -0.291 -0.826 3.988
H24 -0.557 -2.125 2.816
H25 1.079 -1.596 3.177

CO[C@@H]1O[C@@H]1CC(C)=O

0.234 eV higher:
atom x y z
C1 -3.075 0.293 0.222
O2 -1.685 0.231 -0.219
C3 -1.272 -1.085 -0.198
O4 -0.911 -1.635 1.115
C5 0.096 -1.345 0.134
C6 1.059 -0.269 0.526
C7 1.899 0.226 -0.616
C8 2.683 1.535 -0.418
O9 1.964 -0.393 -1.644
H10 -3.686 -0.278 -0.441
H11 -3.169 -0.031 1.274
H12 -3.326 1.351 0.109
H13 -1.792 -1.757 -0.853
H14 0.610 -2.256 -0.269
H15 1.722 -0.557 1.347
H16 0.465 0.610 0.908
H17 1.962 2.340 -0.301
H18 3.383 1.675 -1.240
H19 3.234 1.437 0.542

Relaxed:
atom x y z
C1 -3.066 0.300 0.222
O2 -1.706 0.204 -0.181
C3 -1.268 -1.092 -0.180
O4 -0.934 -1.657 1.082
C5 0.123 -1.355 0.142
C6 1.040 -0.235 0.532
C7 1.899 0.227 -0.625
C8 2.683 1.493 -0.404
O9 1.949 -0.390 -1.667
H10 -3.706 -0.294 -0.434
H11 -3.185 -0.040 1.251
H12 -3.343 1.346 0.146
H13 -1.835 -1.758 -0.825
H14 0.594 -2.227 -0.292
H15 1.705 -0.559 1.338
H16 0.464 0.605 0.917
H17 1.989 2.331 -0.318
H18 3.358 1.662 -1.236
H19 3.240 1.438 0.531